# Reaction enthalpies from bond strengths, calculated (isolated molecules, 298.15 K, bond dissociation enthalpies in kcal/mol, ±0.5 kcal/mol)

FCC1=NCCO1 + [H][H] (hydrogen) → F (hydrogen fluoride) + CC1=NCCO1: ΔH -26.5 kcal/mol
  broken: F-C in FCC1=NCCO1 100.5, H-H in [H][H] (hydrogen) 104.1
  formed: F-H in F (hydrogen fluoride) 136.3, C-H in CC1=NCCO1 94.8

N#CCC1=NCCO1 + S (hydrogen sulfide) → N#CCS + C1=NCCO1: ΔH 10.9 kcal/mol
  broken: C-C in N#CCC1=NCCO1 98.6, S-H in S (hydrogen sulfide) 90.9
  formed: C-S in N#CCS 64.4, C-H in C1=NCCO1 114.2